Bonds broken and formed, calculated (gas phase, 298.15 K, bond dissociation enthalpies in kJ/mol, from a machine-learned potential, ±3 kJ/mol):

CC(=O)Nc1ccc2nc(Br)[nH]c2c1 + chloromethane (CCl) → methane (C) + O=C(CCl)Nc1ccc2nc(Br)[nH]c2c1
Broken: H-C in CC(=O)Nc1ccc2nc(Br)[nH]c2c1 409, C-Cl in chloromethane (CCl) 350
Formed: H-C in methane (C) 438, C-Cl in O=C(CCl)Nc1ccc2nc(Br)[nH]c2c1 333
ΔH = 759 - 771 = -12 kJ/mol